# Reaction energies, calculated (gas phase, 298.15 K, from a machine-learned potential, ±3 kJ/mol)

reaction: heat of reaction (kJ/mol); ΔG (kJ/mol)
- COC(=O)c1nccc(Cl)n1 + ClCl = COC(=O)c1ncc(Cl)c(Cl)n1 + Cl: -108; -106
- COC(=O)c1nccc(Cl)n1 + O = CO + O=C(O)c1nccc(Cl)n1: 14; 10
- COC(=O)c1nccc(NC(C)=O)n1 + ClCl = COC(=O)c1nccc(NC(=O)CCl)n1 + Cl: -107; -102
- COC(=O)c1nccc(NC(C)=O)n1 + ClCl = COC(=O)c1ncc(Cl)c(NC(C)=O)n1 + Cl: -105; -100
- COC(=O)c1nccc(OC)n1 + O = CO + COc1ccnc(C(=O)O)n1: 8; 4
- COC(=O)c1nccc(OC)n1 + ClCl = COC(=O)c1nccc(OCCl)n1 + Cl: -118; -116